Relaxed molecules: computed positions (Å); atoms in the order of the SMILES, hydrogens last

atom,x (Å),y (Å),z (Å)
O1,1.632,-2.572,-0.089
C2,1.169,-1.506,-0.100
C3,0.659,-0.292,-0.106
C4,0.314,0.408,-1.397
C5,-1.193,0.503,-1.570
Cl6,-1.588,1.416,-3.053
C7,0.398,0.367,1.194
C8,0.104,-0.384,2.411
O9,-0.941,0.298,1.716
H10,0.739,1.414,-1.385
H11,0.747,-0.113,-2.251
H12,-1.660,1.019,-0.738
H13,-1.638,-0.482,-1.671
H14,0.834,1.356,1.300
H15,0.368,0.035,3.373
H16,0.052,-1.465,2.363

Bonds of each atom but hydrogen, with their lengths:
O1: C2 1.162
C2: O1 1.162, C3 1.317
C3: C2 1.317, C4 1.509, C7 1.481
C4: C3 1.509, C5 1.520, H10 1.092, H11 1.090
C5: C4 1.520, Cl6 1.786, H12 1.085, H13 1.086
Cl6: C5 1.786
C7: C3 1.481, C8 1.460, O9 1.439, H14 1.086
C8: C7 1.460, O9 1.428, H15 1.082, H16 1.083
O9: C7 1.439, C8 1.428

Double bonds: O1=C2, C2=C3

SMILES: O=C=C(CCCl)[C@@H]1CO1

atom,x (Å),y (Å),z (Å)
C1,-1.086,1.725,1.724
C2,-0.767,0.721,2.308
C3,-0.357,-0.546,2.910
C4,0.142,-1.454,1.803
O5,-0.414,-2.468,1.461
C6,1.453,-1.029,1.123
O7,2.308,-0.491,1.787
C8,1.565,-1.325,-0.351
C9,0.625,-0.397,-1.084
C10,-0.664,-0.805,-1.422
C11,-1.551,0.073,-2.034
C12,-1.127,1.361,-2.297
F13,-1.977,2.219,-2.886
C14,0.144,1.803,-1.973
C15,1.016,0.913,-1.360
H16,-1.372,2.619,1.226
H17,0.454,-0.374,3.620
H18,-1.190,-1.035,3.410
H19,2.598,-1.164,-0.649
H20,1.285,-2.362,-0.527
H21,-0.981,-1.814,-1.198
H22,-2.552,-0.228,-2.304
H23,0.434,2.818,-2.199
H24,2.011,1.242,-1.088

Bonds of each atom but hydrogen, with their lengths:
C1: C2 1.205, H16 1.063
C2: C1 1.205, C3 1.461
C3: C2 1.461, C4 1.516, H17 1.092, H18 1.088
C4: C3 1.516, O5 1.206, C6 1.537
O5: C4 1.206
C6: C4 1.537, O7 1.209, C8 1.508
O7: C6 1.209
C8: C6 1.508, C9 1.511, H19 1.087, H20 1.088
C9: C8 1.511, C10 1.394, C15 1.395
C10: C9 1.394, C11 1.390, H21 1.081
C11: C10 1.390, C12 1.381, H22 1.080
C12: C11 1.381, F13 1.344, C14 1.384
F13: C12 1.344
C14: C12 1.384, C15 1.389, H23 1.080
C15: C9 1.395, C14 1.389, H24 1.083

Double bonds: C4=O5, C6=O7
Triple bond: C1#C2
Aromatic bonds: C9:C10, C9:C15, C10:C11, C11:C12, C12:C14, C14:C15

SMILES: C#CCC(=O)C(=O)Cc1ccc(F)cc1